## Calculated conformers of FC(F)/C=C(\S)C1CC1 (isolated molecules, atoms numbered as in the SMILES, hydrogens last, ±0.1 kcal/mol)

conformer: shape | relative energy (kcal/mol)
- 1: F1-C2-C4-C5 -105°; C4-C5-S6-H12 -152°; C4-C5-C7-C8 27° | 0.00
- 2: F1-C2-C4-C5 -79°; C4-C5-S6-H12 27°; C4-C5-C7-C8 28° | 0.79
- 3: F1-C2-C4-C5 -73°; C4-C5-S6-H12 17°; C4-C5-C7-C8 -92° | 1.60
- 4: F1-C2-C4-C5 126°; C4-C5-S6-H12 180°; C4-C5-C7-C8 30° | 2.53